**Conformers of C[Si](C)(C)[C@H]1N[C@@H](O)N(C(N)=O)[C@H]1Cl (calculated, isolated molecules, atoms numbered as in the SMILES, hydrogens last, ±0.4 kJ/mol)**

conformer: shape, energy above the lowest (kJ/mol)
1: C1-Si2-C5-N6 -167°; N6-C7-O8-H27 178°; C7-N9-C10-N11 174°; N9-C10-N11-H28 -170°; hydrogen bond O8-H···O12 2.13 Å, 0.00
2: C1-Si2-C5-N6 76°; N6-C7-O8-H27 43°; C7-N9-C10-N11 6°; N9-C10-N11-H28 171°; hydrogen bond N11-H···O8 2.16 Å, 5.42
3: C1-Si2-C5-N6 78°; N6-C7-O8-H27 66°; C7-N9-C10-N11 -2°; N9-C10-N11-H28 34°; hydrogen bond N11-H···O8 2.24 Å, 5.87